Computed geometry of CC#C[C@@H]1CCC=C[C@@H]1CC, C11H16 (gas phase, Å, at the energy minimum)

27
CC#C[C@@H]1CCC=C[C@@H]1CC C11H16
C 0.466 -0.476 -1.182
C 1.355 2.174 -0.080
C 0.162 0.851 -1.825
H -3.119 -0.016 2.515
C 1.966 0.843 0.338
H -1.988 0.213 3.848
C -1.108 0.230 1.930
C -0.721 -1.427 -1.324
H 0.435 -3.255 -1.195
H 1.312 -0.930 -1.714
C -0.460 -2.813 -0.754
H 1.404 -1.212 0.607
C -2.223 0.517 2.829
H -1.296 -3.481 -0.957
H -0.417 0.820 -2.741
H -0.962 -1.507 -2.387
C -0.192 -0.011 1.182
H 0.719 2.559 0.722
C 0.542 2.032 -1.332
H 2.383 0.912 1.343
H -2.450 1.582 2.837
C 0.929 -0.286 0.276
H -1.589 -0.981 -0.835
H 2.781 0.586 -0.343
H 0.250 2.938 -1.849
H -0.322 -2.778 0.326
H 2.142 2.914 -0.232

Rotational constants (GHz): 1.119, 1.012, 0.675